A distorted molecule, calculated positions (Å), relaxed positions (Å), forces (eV/Å, ±0.009) and work on the way back, half of force times distance (eV). Atoms in the order of the SMILES, hydrogens last

OCC/C=C(\O)CS

atom  x (Å)   y (Å)   z (Å)   x0 (Å)  y0 (Å)  z0 (Å)  Fx (eV/Å)  Fy (eV/Å)  Fz (eV/Å)  work (eV)
O1    -0.957  -0.128  -2.040  -0.941  -0.143  -2.035  0.659      -0.727     0.302      0.011
C2    0.464   -0.382  -2.130  0.466   -0.397  -2.139  -1.710     -3.049     -1.062     0.026
C3    0.863   -1.180  -0.942  0.881   -1.184  -0.909  1.396      -0.031     1.504      0.037
C4    0.922   -0.388  0.365   0.903   -0.386  0.366   -0.840     -0.421     -0.268     0.007
C5    -0.164  -0.018  1.068   -0.182  0.005   1.046   0.018      -0.022     -1.210     0.013
O6    -1.440  -0.218  0.632   -1.463  -0.220  0.655   -0.258     -0.052     0.443      0.008
C7    -0.102  0.703   2.353   -0.121  0.717   2.353   -1.853     0.519      0.434      0.021
S8    -0.763  2.461   2.248   -0.749  2.425   2.261   -0.470     -1.055     -0.257     0.014
H9    -1.183  0.626   -2.559  -1.169  0.614   -2.574  -0.131     0.639      -0.456     -0.001
H10   0.697   -0.993  -3.038  0.661   -0.974  -3.045  -0.417     0.543      0.432      0.011
H11   0.999   0.475   -2.169  1.015   0.544   -2.190  1.489      2.873      -0.162     0.113
H12   1.881   -1.600  -1.083  1.872   -1.597  -1.090  -0.517     0.323      -0.227     0.004
H13   0.233   -2.049  -0.840  0.197   -2.033  -0.817  -0.504     -0.262     0.041      0.007
H14   1.879   -0.151  0.779   1.864   -0.113  0.779   0.416      0.088      0.118      -0.001
H15   -1.493  -0.341  -0.333  -1.471  -0.319  -0.312  0.465      0.123      0.266      0.009
H16   -0.714  0.197   3.125   -0.695  0.175   3.102   0.369      0.204      -0.441     0.006
H17   0.886   0.807   2.703   0.908   0.799   2.693   1.128      0.047      0.339      0.011
H18   -2.024  2.073   1.877   -1.978  2.088   1.857   0.757      0.263      0.205      0.017

Sum of the work: 0.314 eV. Energy above the relaxed shape: 0.306 eV